Isomers (computed, isolated molecules, 298.15 K)

**C9H11F2NO (±0.02 eV)**

isomer	ΔH relative to the lowest isomer listed (eV)
N[C@@](O)(Cc1ccccc1)C(F)F	0.000
OC[C@@H](Cc1ccncc1)C(F)F	0.457
Nc1ccc(COCC(F)F)cc1	0.668
CN(COc1ccccc1)C(F)F	0.792
CC(=O)N/C=C/C=C/C=C/C(F)F	1.058
COc1c(F)ncc(C(C)C)c1F	1.091

**C10H10N4OS2 (±0.012 eV)**

isomer	ΔH relative to the lowest isomer listed (eV)
CS/C=C(\NC(=O)c1cscn1)c1cnc[nH]1	0.000
CS/C=C(/NC(=O)c1cscn1)c1cnc[nH]1	0.051

**C14H20BrN5O4 (±0.015 eV)**

isomer	ΔH relative to the lowest isomer listed (eV)
C[C@@H](C/C(O)=N/c1cc[nH]c1)[C@@H]1C[C@](C(N)=O)([N+](=O)[O-])[C@H](Br)CN1	0.000
C[C@@H](C/C(O)=N/c1cc[nH]c1)[C@@H]1C[C@@](C(N)=O)([N+](=O)[O-])[C@H](Br)CN1	0.175
C[C@@H](C/C(O)=N/c1cc[nH]c1)[C@@H]1C[C@](C(N)=O)([N+](=O)[O-])[C@@H](Br)CN1	0.293
C[C@@H](C/C(O)=N/c1cc[nH]c1)[C@@H]1C[C@@](C(N)=O)([N+](=O)[O-])[C@@H](Br)CN1	0.308

**C16H20OSi (±0.03 eV)**

isomer	ΔH relative to the lowest isomer listed (eV)
C[Si](C)(C)Cc1cccc(Oc2ccccc2)c1	0.000
COc1ccc(-c2cccc([Si](C)(C)C)c2)cc1	0.105
COc1ccc(-c2ccc([Si](C)(C)C)cc2)cc1	0.105
C[Si](C)(C)c1cccc(COc2ccccc2)c1	0.198

**C11H9Br (±0.01 eV)**

isomer	ΔH relative to the lowest isomer listed (eV)
C#Cc1cccc(/C=C/CBr)c1	0.000
C#Cc1cccc(/C=C\CBr)c1	0.054

**C14H18BrN3O3 (±0.013 eV)**

isomer	ΔH relative to the lowest isomer listed (eV)
NC(=O)[C@@]12CCCC[C@]1([C@@H](Br)Oc1cccnn1)OCC2	0.000
NC(=O)[C@@]12CCCC[C@]1([C@H](Br)Oc1cccnn1)OCC2	0.120
NC(=O)[C@@]12CCCC[C@@]1([C@@H](Br)Oc1cccnn1)OCC2	0.286
NC(=O)[C@@]12CCCC[C@@]1([C@H](Br)Oc1cccnn1)OCC2	0.354

**C8H12NOP (±0.02 eV)**

isomer	ΔH relative to the lowest isomer listed (eV)
CP(C)CC(=N)c1ccco1	0.000
CP(C)[N@@]1C[C@@H]1c1ccco1	0.784
CP(C)[C@@H]1N[C@H]1c1ccco1	0.938
C=C(C#N)CO/C=C/P(C)C	0.956

**C9H12O3S (±0.01 eV)**

isomer	ΔH relative to the lowest isomer listed (eV)
CS(=O)(=O)[C@H]1C=C[C@H]([C@@H]2CO2)C=C1	0.000
CS(=O)(=O)[C@H]1C=C[C@@H]([C@@H]2CO2)C=C1	0.002